Computed bond dissociation enthalpies (gas phase, 298.15 K, from a machine-learned potential, ±0.02 eV):

FC(F)(F)c1ccnc(C(F)(F)F)c1:

bond,radicals formed,bond dissociation enthalpy (eV)
C-F,F[C](F)c1cc(C(F)(F)F)ccn1 + [F],5.535
C-F,[F] + F[C](F)c1ccnc(C(F)(F)F)c1,5.084
C-H,FC(F)(F)c1[c]c(C(F)(F)F)ncc1 + [H],5.033
C-H,FC(F)(F)c1[c]cnc(C(F)(F)F)c1 + [H],5.006
C-H,FC(F)(F)c1c[c]nc(C(F)(F)F)c1 + [H],4.721
C-C,F[C](F)F + FC(F)(F)c1c[c]ccn1,4.675
C-C,FC(F)(F)c1c[c]ncc1 + F[C](F)F,4.498

FC(F)(F)c1ccnc(Cl)c1:

bond,radicals formed,bond dissociation enthalpy (eV)
C-F,[F] + F[C](F)c1ccnc(Cl)c1,5.106
C-H,FC(F)(F)c1[c]c(Cl)ncc1 + [H],5.031
C-H,FC(F)(F)c1[c]cnc(Cl)c1 + [H],5.024
C-H,FC(F)(F)c1c[c]nc(Cl)c1 + [H],4.727
C-C,F[C](F)F + Clc1c[c]ccn1,4.680
C-Cl,FC(F)(F)c1c[c]ncc1 + [Cl],4.017

FC(F)(F)c1ccncc1:

bond,radicals formed,bond dissociation enthalpy (eV)
C-F,[F] + F[C](F)c1ccncc1,5.125
C-H,FC(F)(F)c1[c]cncc1 + [H],4.974
C-C,F[C](F)F + [c]1ccncc1,4.696
C-H,FC(F)(F)c1c[c]ncc1 + [H],4.685

Fc1cc(-c2ccccc2)ccn1:

bond,radicals formed,bond dissociation enthalpy (eV)
C-F,[F] + [c]1cc(-c2ccccc2)ccn1,5.484
C-C,Fc1c[c]ccn1 + [c]1ccccc1,5.138
C-H,Fc1[c]c(-c2ccccc2)ccn1 + [H],4.984
C-H,Fc1cc(-c2ccccc2)[c]cn1 + [H],4.966
C-H,Fc1cc(-c2cc[c]cc2)ccn1 + [H],4.904
C-H,Fc1cc(-c2c[c]ccc2)ccn1 + [H],4.895
C-H,Fc1cc(-c2[c]cccc2)ccn1 + [H],4.885
C-H,Fc1cc(-c2ccccc2)c[c]n1 + [H],4.719